**Bonds broken and formed (calculated, isolated molecules, 298.15 K, bond dissociation enthalpies in kcal/mol, ±0.4 kcal/mol)**

COCCN=O + Cl -> COCCl + CN=O
Broken: C-C in COCCN=O 56.7, Cl-H in Cl 103.0
Formed: C-Cl in COCCl 83.4, C-H in CN=O 71.5
ΔH = 159.7 - 154.9 = 4.8 kcal/mol